Reaction energies, calculated (isolated molecules, 298.15 K, ±0.03 eV)

reaction: type | ΔH (eV) | Gibbs energy of reaction (eV) | log10 K
N#Cc1csc(-c2ccccc2)n1 + O[N+](=O)[O-] (nitric acid) → N#Cc1nc(-c2ccccc2)sc1[N+](=O)[O-] + O (water): nitration of the aromatic ring with nitric acid | -0.840 | -0.784 | 13.3
N#Cc1csc(C(=O)O)n1 + C (methane) → Cc1nc(C#N)cs1 + O=CO (formic acid): exchange of groups with methane | 0.161 | 0.038 | -0.6
N#Cc1csc(C(F)(F)F)n1 + ClCl (chlorine) → N#Cc1nc(C(F)(F)F)sc1Cl + Cl (hydrogen chloride): chlorination of the aromatic ring | -1.014 | -0.996 | 16.8
N#Cc1csc(C(N)=O)n1 + C (methane) → C#N (hydrogen cyanide) + Cc1csc(C(N)=O)n1: exchange of groups with methane | 0.163 | 0.129 | -2.2
N#Cc1csc(C2CC2)n1 + ClCl (chlorine) → N#Cc1csc(C2(Cl)CC2)n1 + Cl (hydrogen chloride): chlorination of a saturated carbon | -1.190 | -1.146 | 19.4
N#Cc1csc(CO)n1 + O[N+](=O)[O-] (nitric acid) → N#Cc1nc(CO)sc1[N+](=O)[O-] + O (water): nitration of the aromatic ring with nitric acid | -0.842 | -0.797 | 13.5
N#Cc1csc(N)n1 + O (water) → NC(=O)c1csc(N)n1: addition of water to the C≡N bond | -1.006 | -0.521 | 8.8
N#Cc1csc([N+](=O)[O-])n1 + C (methane) → C#N (hydrogen cyanide) + Cc1csc([N+](=O)[O-])n1: exchange of groups with methane | 0.046 | 0.016 | -0.3